Calculated bonds broken and formed (isolated molecules, 298.15 K, bond dissociation enthalpies in kJ/mol, ±2 kJ/mol):

O=CCC(=O)NCF + C -> CCNC(=O)CC=O + F: ΔH -27.4 kJ/mol
  broken: C-F in O=CCC(=O)NCF 453.6, C-H in C 438.0
  formed: C-C in CCNC(=O)CC=O 348.7, F-H in F 570.3

O=CCC(=O)NCO + CCl -> C + O=CCC(=O)NC(O)Cl: ΔH -22.9 kJ/mol
  broken: H-C in O=CCC(=O)NCO 396.0, C-Cl in CCl 349.7
  formed: H-C in C 438.0, C-Cl in O=CCC(=O)NC(O)Cl 330.6